Computed heats of reaction (gas phase, 298.15 K, ±0.6 kcal/mol):

reaction,heat of reaction (kcal/mol),ΔG (kcal/mol)
CC(=O)CC(=O)OCN + chlorine (ClCl) = NCOC(=O)CC(=O)CCl + hydrogen chloride (Cl),-26.0,-25.0
CC(=O)CC(=O)OCN + water (O) = CC(O)(O)CC(=O)OCN,-9.7,3.1
CC(=O)CC(=O)OCN + methane (C) = ethane (CC) + NCOC(=O)CC=O,10.2,9.2
CC(=O)CC(=O)OCN + methylamine (CN) = CN=C(C)CC(=O)OCN + water (O),-1.5,-0.3
CN(C)CC(=O)OCN + methane (C) = CCN(C)C + NCOC=O,8.0,5.6
CN(C)CC(=O)OCN + methane (C) = CC(=O)OCN + trimethylamine (CN(C)C),1.7,-0.6
CN(C)CC(=O)OCN + water (O) = CN(C)CC(=O)O + NCO,2.8,1.7
CN(C)CC(=O)OCN + chlorine (ClCl) = CN(C)CC(=O)OC(N)Cl + hydrogen chloride (Cl),-30.5,-30.1